Bonds broken and formed (calculated, isolated molecules, 298.15 K, bond dissociation enthalpies in kJ/mol, ±2 kJ/mol)

Fc1ccccc1S + N → NF + Sc1ccccc1; broken F-C in Fc1ccccc1S 529.2, N-H in N 448.6; formed F-N in NF 291.8, C-H in Sc1ccccc1 471.9; ΔH 977.8 - 763.7 = 214.1 kJ/mol